Conformers of COC/C=C/C=C\C=C/Br, calculated (gas phase, atoms numbered as in the SMILES, hydrogens last, machine-learned potential, ±0.4 kJ/mol)

| conformer | shape | ΔE (kJ/mol) |
| --- | --- | --- |
| 1 | C1-O2-C3-C4 180°; O2-C3-C4-C5 0°; C4-C5-C6-C7 -180°; C6-C7-C8-C9 179° | 0.00 |
| 2 | C1-O2-C3-C4 70°; O2-C3-C4-C5 -123°; C4-C5-C6-C7 180°; C6-C7-C8-C9 -180° | 1.51 |
| 3 | C1-O2-C3-C4 -177°; O2-C3-C4-C5 -126°; C4-C5-C6-C7 180°; C6-C7-C8-C9 179° | 2.74 |
| 4 | C1-O2-C3-C4 -82°; O2-C3-C4-C5 -10°; C4-C5-C6-C7 179°; C6-C7-C8-C9 -179° | 2.96 |
| 5 | C1-O2-C3-C4 179°; O2-C3-C4-C5 -2°; C4-C5-C6-C7 -42°; C6-C7-C8-C9 172° | 13.13 |